Calculated bond dissociation enthalpies of CC(C)(C)C1C=CC=CC1=O (isolated molecules, 298.15 K, ±0.02 eV)

bond: radicals formed | bond dissociation enthalpy (eV)
C-C: C[C](C)C (tert-butyl radical) + O=C1[CH]C=CC=C1 | 2.348
C-H: CC(C)(C)[C]1C=CC=CC1=O + [H] (hydrogen atom) | 2.924
C-C: [CH3] (methyl radical) + C[C](C)C1C=CC=CC1=O | 3.705
C-H: [CH2]C(C)(C)C1C=CC=CC1=O + [H] (hydrogen atom) | 4.423
C-H: CC(C)(C)C1[C]=CC=CC1=O + [H] (hydrogen atom) | 4.733
C-H: CC(C)(C)C1C=C[C]=CC1=O + [H] (hydrogen atom) | 4.774
C-H: CC(C)(C)C1C=[C]C=CC1=O + [H] (hydrogen atom) | 4.860
C-H: CC(C)(C)C1C=CC=[C]C1=O + [H] (hydrogen atom) | 4.926